Bond strengths of CC1CCCCN1 (computed, gas phase, 298.15 K, machine-learned potential, ±0.4 kcal/mol):

bond: radicals formed | bond dissociation enthalpy (kcal/mol)
- C-C: [CH3] (methyl radical) + [CH]1CCCCN1 | 83.7
- C-H: C[C]1CCCCN1 + [H] (hydrogen atom) | 91.2
- C-H: CC1CCC[CH]N1 + [H] (hydrogen atom) | 91.9
- N-H: CC1CCCC[N]1 + [H] (hydrogen atom) | 95.3
- C-H: CC1C[CH]CCN1 + [H] (hydrogen atom) | 99.5
- C-H: CC1CC[CH]CN1 + [H] (hydrogen atom) | 100.4
- C-H: CC1[CH]CCCN1 + [H] (hydrogen atom) | 100.7
- C-H: [CH2]C1CCCCN1 + [H] (hydrogen atom) | 102.1